## Calculated conformers (gas phase, atoms numbered as in the SMILES, hydrogens last, from a machine-learned potential, ±0.1 kcal/mol)

### C[C@@H]1NCN(C[C@@H]2CCC[C@@H](CN)[C@H]2[Si](C)(C)C)CCC[C@H]1F

conformer: shape, relative energy (kcal/mol)
1: C4-N5-C6-C7 156°; N5-C6-C7-C8 -59°; C10-C11-C12-N13 -62°; C11-C12-N13-H43 -52°; C11-C14-Si15-C16 -29°; C6 on C7 equatorial; C12 on C11 axial; Si15 on C14 equatorial, 0.00
2: C4-N5-C6-C7 -55°; N5-C6-C7-C8 -57°; C10-C11-C12-N13 -64°; C11-C12-N13-H43 177°; C11-C14-Si15-C16 93°; C6 on C7 equatorial; C12 on C11 axial; Si15 on C14 equatorial, 1.79
3: C4-N5-C6-C7 -89°; N5-C6-C7-C8 54°; C10-C11-C12-N13 -64°; C11-C12-N13-H43 177°; C11-C14-Si15-C16 -29°; C6 on C7 equatorial; C12 on C11 axial; Si15 on C14 equatorial, 5.39
4: C4-N5-C6-C7 -69°; N5-C6-C7-C8 -54°; C10-C11-C12-N13 -142°; C11-C12-N13-H43 -76°; C11-C14-Si15-C16 -152°; C6 on C7 equatorial; C12 on C11 axial; Si15 on C14 equatorial, 5.49
5: C4-N5-C6-C7 -83°; N5-C6-C7-C8 -64°; C10-C11-C12-N13 -167°; C11-C12-N13-H43 -65°; C11-C14-Si15-C16 93°; C6 on C7 equatorial; C12 on C11 axial; Si15 on C14 equatorial, 5.64

### C[C@@H]1NCN[C@@H]2C[C@H](NC(=O)c3ncncn3)CCC[C@@H]12

1: C7-C8-N9-C10 85°; C8-N9-C10-O11 4°; N9-C10-C12-N13 -176°; C1 on C2 equatorial; C7 on C6 equatorial; C20 on C21 equatorial, 0.00
2: C7-C8-N9-C10 156°; C8-N9-C10-O11 -1°; N9-C10-C12-N13 -2°; C1 on C2 equatorial; C7 on C6 equatorial; C20 on C21 equatorial, 0.88
3: C7-C8-N9-C10 78°; C8-N9-C10-O11 1°; N9-C10-C12-N13 2°; C1 on C2 equatorial; C7 on C6 equatorial; C20 on C21 equatorial, 1.34
4: C7-C8-N9-C10 81°; C8-N9-C10-O11 3°; N9-C10-C12-N13 -174°; C1 on C2 equatorial; C7 on C6 equatorial; C20 on C21 equatorial, 1.87
5: C7-C8-N9-C10 154°; C8-N9-C10-O11 -3°; N9-C10-C12-N13 175°; C1 on C2 equatorial; C7 on C6 equatorial; C20 on C21 equatorial, 1.93

### C[C@@H]1NCN[C@H]2C[C@@H](NC(=O)c3ncncn3)CCC[C@@H]12

1: C7-C8-N9-C10 -163°; C8-N9-C10-O11 0°; N9-C10-C12-N13 -179°; C1 on C2 equatorial; C7 on C6 axial; C20 on C21 equatorial, 0.00
2: C7-C8-N9-C10 -77°; C8-N9-C10-O11 -1°; N9-C10-C12-N13 -4°, 0.49
3: C7-C8-N9-C10 -82°; C8-N9-C10-O11 -5°; N9-C10-C12-N13 -14°; C1 on C2 axial; C7 on C6 equatorial; C20 on C21 axial, 1.52
4: C7-C8-N9-C10 65°; C8-N9-C10-O11 3°; N9-C10-C12-N13 -177°; C1 on C2 equatorial; C7 on C6 axial; C20 on C21 equatorial, 2.18
5: C7-C8-N9-C10 58°; C8-N9-C10-O11 0°; N9-C10-C12-N13 -178°, 2.49